# Isomers (computed, isolated molecules, 298.15 K)

## C16H23NO (±0.012 eV)

isomer: enthalpy above the lowest of these (eV)
c1ccc(NC[C@H]2CCCC[C@H]3COC[C@@H]32)cc1: 0.000
c1ccc(NC[C@H]2CCCC[C@@H]3COC[C@H]23)cc1: 0.020
c1ccc(NC[C@H]2CCCC[C@H]3COC[C@H]32)cc1: 0.041
c1ccc(NC[C@H]2CCCC[C@@H]3COC[C@@H]23)cc1: 0.113

## C7H5F3S (±0.02 eV)

FC(F)(F)c1ccc(S)cc1: 0.000
FC(F)(F)c1cccc(S)c1: 0.016
FC(F)(F)/C=C/c1cccs1: 0.635
C=Cc1ccc(C(F)(F)F)s1: 0.760
C=Cc1cscc1C(F)(F)F: 0.762

## C6H6F4O (±0.009 eV)

O=C(/C=C/CC(F)(F)F)CF: 0.000
O=C(/C=C\CC(F)(F)F)CF: 0.020

## C8H12O3 (±0.02 eV)

C=C(C)C/C(O)=C/CC(=O)O: 0.000
O=C(O)[C@]12CCCO[C@H]1CC2: 0.102
CC[C@H](O)[C@@H](O)c1ccco1: 0.472
CC/C=C/[C@H](C=O)C(=O)OC: 0.483
C=C[C@H](C)OC/C=C/C(=O)O: 0.708
O=CCC(=O)[C@H](O)C1CCC1: 1.026